Calculated geometry (isolated molecules, Å, at the energy minimum):

C1=C([C@H]2CO2)[C@@H]1Oc1ccccc1, C11H10O2:

23
C11H10O2
C 1.7473 -1.2445 -2.1563
C 0.4760 -1.1321 -1.8976
C -0.8960 -0.9121 -2.3366
C -1.2905 0.3933 -2.8785
O -1.0969 -0.7295 -3.7362
C 1.3813 -1.2678 -0.7310
O 1.7070 -0.1193 0.0294
C 0.8328 0.2275 1.0160
C 1.1891 1.3367 1.7847
C 0.3555 1.7702 2.8024
C -0.8409 1.1063 3.0703
C -1.1872 0.0031 2.3053
C -0.3594 -0.4445 1.2760
H 2.5493 -1.2740 -2.8688
H -1.6553 -1.5091 -1.8456
H -2.3164 0.7179 -2.7681
H -0.5374 1.1656 -2.9587
H 1.4239 -2.1708 -0.1290
H 2.1205 1.8393 1.5664
H 0.6411 2.6301 3.3920
H -1.4878 1.4453 3.8661
H -2.1099 -0.5245 2.5034
H -0.6461 -1.3070 0.6945

Rotational constants (GHz): 1.564, 0.475, 0.413

C1=C(Oc2ccccc2)C1, C9H8O:

18
C9H8O
C 1.9112 1.9234 -0.5844
C 1.9265 0.7030 -0.1560
O 1.3571 -0.4378 0.2240
C -0.0220 -0.5479 0.1936
C -0.8713 0.4442 -0.2736
C -2.2452 0.2086 -0.2570
C -2.7577 -0.9906 0.2163
C -1.8863 -1.9741 0.6788
C -0.5175 -1.7568 0.6687
C 3.2754 1.2808 -0.2921
H 1.4176 2.8141 -0.9174
H -0.4818 1.3763 -0.6462
H -2.9130 0.9764 -0.6208
H -3.8243 -1.1608 0.2244
H -2.2733 -2.9133 1.0473
H 0.1785 -2.5045 1.0198
H 3.9054 0.9785 -1.1239
H 3.8207 1.5803 0.5984

Rotational constants (GHz): 4.150, 0.811, 0.682